## Reaction thermochemistry (calculated, gas phase, 298.15 K, machine-learned potential, ±0.03 eV)

reaction	reaction enthalpy (eV)	Gibbs energy of reaction (eV)
C1NC2CCSC2CO1 + chlorine (ClCl) -> ClC1CC2NCOCC2S1 + hydrogen chloride (Cl)	-1.277	-1.246
C1NC2CCSC2CO1 + chlorine (ClCl) -> ClC1CSC2COCNC12 + hydrogen chloride (Cl)	-1.257	-1.229
C1NC2CCSC2CO1 + hydrogen peroxide (OO) -> O=S1CCC2NCOCC21 + water (O)	-2.096	-2.049
C1NC2CCSC2N1 + chlorine (ClCl) -> ClC1CC2NCNC2S1 + hydrogen chloride (Cl)	-1.191	-1.170
C1NC2CCSC2N1 + chlorine (ClCl) -> ClC1NC2CCSC2N1 + hydrogen chloride (Cl)	-1.548	-1.557
C1NC2CCSC2N1 + hydrogen peroxide (OO) -> O=S1CCC2NCNC21 + water (O)	-2.088	-2.039
C1NC2CNC2CS1 + chlorine (ClCl) -> ClC1NC2CNC2CS1 + hydrogen chloride (Cl)	-1.365	-1.361
C1NC2CNC2CS1 + chlorine (ClCl) -> ClC1NC2CSCNC12 + hydrogen chloride (Cl)	-1.482	-1.457
C1NC2CNC2CS1 + hydrogen peroxide (OO) -> O=S1CNC2CNC2C1 + water (O)	-2.276	-2.207
C1NC2CNCC2CS1 + chlorine (ClCl) -> ClC12CNCC1CSCN2 + hydrogen chloride (Cl)	-1.482	-1.452
C1NC2CNCC2CS1 + hydrogen peroxide (OO) -> O=S1CNC2CNCC2C1 + water (O)	-2.301	-2.231
C1NC2CNCC2CS1 + chlorine (ClCl) -> ClC1NC2CNCC2CS1 + hydrogen chloride (Cl)	-1.412	-1.379